Calculated enthalpies of isomers (isolated molecules, 298.15 K)

C6H8O2 (±0.8 kJ/mol):

| isomer | ΔH relative to the lowest isomer listed (kJ/mol) |
| --- | --- |
| C#CC/C=C\OCO | 0 |
| C#CC/C=C/OCO | 0 |

C9H13BN6O6 (±1.3 kJ/mol):

| isomer | ΔH relative to the lowest isomer listed (kJ/mol) |
| --- | --- |
| O=C(N[C@H]1CC(/C=N\O)(/C=N\O)C[C@@H]1B(O)O)c1nnno1 | 0 |
| O=C(N[C@H]1CC(/C=N/O)(/C=N/O)C[C@@H]1B(O)O)c1nnno1 | 2 |
| O=C(N[C@H]1C[C@](/C=N\O)(/C=N/O)C[C@H]1B(O)O)c1nnno1 | 3 |
| O=C(N[C@H]1C[C@](/C=N\O)(/C=N/O)C[C@@H]1B(O)O)c1nnno1 | 14 |

C16H27NS (±1.2 kJ/mol):

| isomer | ΔH relative to the lowest isomer listed (kJ/mol) |
| --- | --- |
| C(=N\C1CCCCC1)/[C@]12CCCC[C@@H]1CCCS2 | 0 |
| C(=N/C1CCCCC1)/[C@]12CCCC[C@@H]1CCCS2 | 10 |
| C(=N/C1CCCCC1)/[C@]12CCCC[C@H]1CCCS2 | 49 |

C11H11NO2 (±3 kJ/mol):

| isomer | ΔH relative to the lowest isomer listed (kJ/mol) |
| --- | --- |
| COc1c[nH]c2cc(C(C)=O)ccc12 | 0 |
| Cc1ccc([C@H]2NC(=O)[C@@H]2C=O)cc1 | 9 |
| Cc1ccc(-c2cc(CO)no2)cc1 | 93 |
| O=C(C(=O)C1CCC1)c1ccncc1 | 98 |

C12H13NO3S (±1.1 kJ/mol):

| isomer | ΔH relative to the lowest isomer listed (kJ/mol) |
| --- | --- |
| C=C[C@H](O/C=C\SC)c1ccc([N+](=O)[O-])cc1 | 0 |
| C=C[C@H](O/C=C/SC)c1ccc([N+](=O)[O-])cc1 | 1 |

C15H17OP (±3 kJ/mol):

| isomer | ΔH relative to the lowest isomer listed (kJ/mol) |
| --- | --- |
| Cc1ccc(-c2cccc(P(C)(C)=O)c2)cc1 | 0 |
| COc1ccc([P@H]Cc2ccc(C)cc2)cc1 | 217 |

C14H11N3 (±1.1 kJ/mol):

| isomer | ΔH relative to the lowest isomer listed (kJ/mol) |
| --- | --- |
| C(=N\c1ccccc1)/c1ccc2nc[nH]c2c1 | 0 |
| C(=N/c1ccccc1)/c1ccc2nc[nH]c2c1 | 19 |

C11H7ClN6 (±1.2 kJ/mol):

| isomer | ΔH relative to the lowest isomer listed (kJ/mol) |
| --- | --- |
| Clc1nc(/C=N/c2cccc3cncnc23)n[nH]1 | 0 |
| Clc1nc(/C=N\c2cccc3cncnc23)n[nH]1 | 2 |